Calculated geometry (gas phase, Å, at the energy minimum)

34
C10H13F3N2O5S
O 0.5274 1.0913 0.8141
O 1.3721 -0.1165 -2.4893
C 0.3276 0.5062 -2.4225
H -0.5075 0.0196 2.6068
H -0.9197 -0.8148 -3.5119
H 2.3122 -0.8958 -0.6840
H -1.0236 -2.8439 0.4513
H -1.8907 -1.4101 1.0759
H 1.9049 0.3921 3.4309
H 1.4653 3.4587 0.8412
F -2.6863 -0.4190 -1.6642
F -3.3651 -0.6702 -3.6819
S 2.4835 -0.7806 0.6430
C -0.9179 -1.8857 0.9499
H 1.1091 -2.4223 4.3571
C 0.3105 -0.6733 2.3821
C 0.7469 -0.2947 0.9447
H -0.8331 1.9362 -1.5533
C 1.6499 -1.4870 4.3262
C 1.3664 -0.5482 3.4266
O -0.1031 -1.0283 0.1127
H 0.5125 -2.6602 2.1303
C 0.8815 3.1931 -0.0522
H 1.9219 1.4093 -0.6733
O 0.2559 4.0058 -0.6806
H -0.3572 0.5842 -4.4343
F -3.9931 1.0510 -2.5475
O -1.9496 0.9836 -3.2290
C -0.7380 0.2563 -3.4712
C -2.9798 0.2431 -2.7882
C 0.9082 1.7130 -0.3984
H 2.4243 -1.3309 5.0622
N 0.0398 1.4386 -1.4919
N -0.2550 -2.0007 2.2188
SMILES: C=C[C@@H]1NCO[C@@]1(S)O[C@H](C=O)NC(=O)COC(F)(F)F